Calculated conformers (isolated molecules, atoms numbered as in the SMILES, hydrogens last, machine-learned potential, ±0.4 kJ/mol)

CCOc1ccc([C@@H](N)F)cc1O

conformer: shape | ΔE (kJ/mol)
1: C1-C2-O3-C4 -179°; C2-O3-C4-C5 0°; C6-C7-C8-N9 -140°; C7-C8-N9-H22 180°; C11-C12-O13-H25 -180° | 0.0
2: C1-C2-O3-C4 179°; C2-O3-C4-C5 1°; C6-C7-C8-N9 33°; C7-C8-N9-H22 -180°; C11-C12-O13-H25 180° | 0.4
3: C1-C2-O3-C4 75°; C2-O3-C4-C5 10°; C6-C7-C8-N9 37°; C7-C8-N9-H22 -180°; C11-C12-O13-H25 179° | 4.9

Brc1oncc1CCc1cnon1

1: C5-C6-C7-C8 79°; C6-C7-C8-C9 60°; C7-C8-C9-C10 -85° | 0.0
2: C5-C6-C7-C8 90°; C6-C7-C8-C9 -59°; C7-C8-C9-C10 95° | 1.6
3: C5-C6-C7-C8 84°; C6-C7-C8-C9 66°; C7-C8-C9-C10 80° | 2.9
4: C5-C6-C7-C8 -89°; C6-C7-C8-C9 -178°; C7-C8-C9-C10 76° | 4.5

C=C[C@@H]1C[C@@H]1F

conformer: shape; ΔE (kJ/mol)
1: C1-C2-C3-C4 -143°; 0.0
2: C1-C2-C3-C4 -23°; 6.2

CC(C)(C)[C@@H]1CCCCCNC1

1: C1-C2-C5-C6 -163°; 0.0
2: C1-C2-C5-C6 53°; 0.4
3: C1-C2-C5-C6 66°; 6.5
4: C1-C2-C5-C6 -61°; 7.2